## Calculated proton affinities (gas phase, 298.15 K, machine-learned potential, ±2 kJ/mol)

### O=C(O)CNC(=O)NCCO

ion formed: atom; proton affinity (kJ/mol)
O=C(O)CNC(=[OH+])NCCO: O; 939

### CS(=O)(=O)N1CCC(C=O)CC1=O

CS(=O)(=O)N1CCC(C=O)CC1=[OH+]: O; 894

### O=C(O)CNC(=O)OCF

O=C(O)CNC(=[OH+])OCF: O; 834